Conformers of C[C@@H]1NCC[C@H]2C(NN)(NN)CS[C@@]12C(F)F, computed (isolated molecules, atoms numbered as in the SMILES, hydrogens last, ±0.1 kcal/mol):

conformer: shape, energy above the lowest (kcal/mol)
1: C6-C7-N8-N9 -56°; C7-N8-N9-H29 31°; C6-C7-N10-N11 -179°; C7-N10-N11-H32 25°; S13-C14-C15-F16 -72°; C1 on C2 equatorial; C7 on C6 axial; S13 on C14 equatorial; C15 on C14 axial, 0.00
2: C6-C7-N8-N9 -178°; C7-N8-N9-H29 105°; C6-C7-N10-N11 -65°; C7-N10-N11-H32 147°; S13-C14-C15-F16 63°, 3.08
3: C6-C7-N8-N9 179°; C7-N8-N9-H29 106°; C6-C7-N10-N11 -62°; C7-N10-N11-H32 -91°; S13-C14-C15-F16 -60°, 3.35
4: C6-C7-N8-N9 49°; C7-N8-N9-H29 147°; C6-C7-N10-N11 -67°; C7-N10-N11-H32 -22°; S13-C14-C15-F16 -37°; C1 on C2 axial; C7 on C6 equatorial; S13 on C14 axial; C15 on C14 equatorial, 4.12
5: C6-C7-N8-N9 76°; C7-N8-N9-H29 33°; C6-C7-N10-N11 -171°; C7-N10-N11-H32 31°; S13-C14-C15-F16 177°, 4.41